# Calculated bond dissociation enthalpies (gas phase, 298.15 K, some bonds left out, ±2 kJ/mol)

## CC(C)c1cscc1CO

bond	radicals formed	bond dissociation enthalpy (kJ/mol)
C-H	CC(C)c1cs[c]c1CO + hydrogen atom, [H]	491
C-H	CC(C)c1[c]scc1CO + hydrogen atom, [H]	489
O-H	CC(C)c1cscc1C[O] + hydrogen atom, [H]	443
C-C	isopropyl radical, C[CH]C + OCc1[c]csc1	435
C-H	[CH2]C(C)c1cscc1CO + hydrogen atom, [H]	424
C-C	CC(C)c1[c]csc1 + [CH2]O	424
C-H	C[C](C)c1cscc1CO + hydrogen atom, [H]	370
C-H	CC(C)c1cscc1[CH]O + hydrogen atom, [H]	352
C-O	[CH2]c1cscc1C(C)C + hydroxyl radical, [OH]	341
C-C	methyl radical, [CH3] + C[CH]c1cscc1CO	321

## CCC1CC(=O)N(S)C1

bond	radicals formed	bond dissociation enthalpy (kJ/mol)
C-H	[CH2]CC1CC(=O)N(S)C1 + hydrogen atom, [H]	424
C-H	C[CH]C1CC(=O)N(S)C1 + hydrogen atom, [H]	409
C-H	CC[C]1CC(=O)N(S)C1 + hydrogen atom, [H]	406
C-H	CCC1[CH]C(=O)N(S)C1 + hydrogen atom, [H]	396
C-H	CCC1[CH]N(S)C(=O)C1 + hydrogen atom, [H]	392
C-C	methyl radical, [CH3] + [CH2]C1CC(=O)N(S)C1	371
C-C	ethyl radical, [CH2]C + O=C1C[CH]CN1S	361
S-H	CCC1CC(=O)N([S])C1 + hydrogen atom, [H]	307
N-S	CCC1C[N]C(=O)C1 + sulfanyl radical, [SH]	292

## C1CSC2SCOC2C1

bond	radicals formed	bond dissociation enthalpy (kJ/mol)
C-H	[CH]1CCSC2SCOC12 + hydrogen atom, [H]	413
C-H	[CH]1CSC2SCOC2C1 + hydrogen atom, [H]	410
C-H	[CH]1CCC2OCSC2S1 + hydrogen atom, [H]	391
C-H	C1CSC2SCO[C]2C1 + hydrogen atom, [H]	385
C-H	[CH]1OC2CCCSC2S1 + hydrogen atom, [H]	385
C-H	C1CS[C]2SCOC2C1 + hydrogen atom, [H]	363

## Cc1ccc(CC(=C=O)N(C)C)cc1

bond	radicals formed	bond dissociation enthalpy (kJ/mol)
C-H	Cc1c[c]c(CC(=C=O)N(C)C)cc1 + hydrogen atom, [H]	471
C-H	Cc1[c]cc(CC(=C=O)N(C)C)cc1 + hydrogen atom, [H]	470
C-C	methyl radical, [CH3] + CN(C)C(=C=O)Cc1cc[c]cc1	432
C-H	[CH2]N(C)C(=C=O)Cc1ccc(C)cc1 + hydrogen atom, [H]	387
C-H	[CH2]c1ccc(CC(=C=O)N(C)C)cc1 + hydrogen atom, [H]	373
C-C	Cc1cc[c]cc1 + [CH2]C(=C=O)N(C)C	349
C-H	Cc1ccc([CH]C(=C=O)N(C)C)cc1 + hydrogen atom, [H]	336
C-N	Cc1ccc(C[C]=C=O)cc1 + C[N]C	323
C-N	C[N]C(=C=O)Cc1ccc(C)cc1 + methyl radical, [CH3]	259
C-C	[CH2]c1ccc(C)cc1 + CN(C)[C]=C=O	252

## Nc1ccc(C2C=CCC=C2)cc1

bond	radicals formed	bond dissociation enthalpy (kJ/mol)
C-H	Nc1[c]cc(C2C=CCC=C2)cc1 + hydrogen atom, [H]	472
C-H	Nc1c[c]c(C2C=CCC=C2)cc1 + hydrogen atom, [H]	470
C-H	Nc1ccc(C2[C]=CCC=C2)cc1 + hydrogen atom, [H]	462
C-H	Nc1ccc(C2C=[C]CC=C2)cc1 + hydrogen atom, [H]	458
C-N	amino radical, [NH2] + [c]1ccc(C2C=CCC=C2)cc1	435
N-H	[NH]c1ccc(C2C=CCC=C2)cc1 + hydrogen atom, [H]	376
C-C	Nc1cc[c]cc1 + [CH]1C=CCC=C1	330
C-H	Nc1ccc(C2C=C[CH]C=C2)cc1 + hydrogen atom, [H]	317
C-H	Nc1ccc([C]2C=CCC=C2)cc1 + hydrogen atom, [H]	293

## CC#CCOC(=O)OCC#N

bond	radicals formed	bond dissociation enthalpy (kJ/mol)
C-C	methyl radical, [CH3] + [C]#CCOC(=O)OCC#N	532
C-C	[C]#CC + [CH2]OC(=O)OCC#N	511
C-C	[CH2]OC(=O)OCC#CC + [C]#N	479
C-O	CC#CC[O] + N#CCO[C]=O	434
C-O	CC#CCO[C]=O + N#CC[O]	426
C-H	[CH2]C#CCOC(=O)OCC#N + hydrogen atom, [H]	384
C-H	CC#CCOC(=O)O[CH]C#N + hydrogen atom, [H]	380
C-H	CC#C[CH]OC(=O)OCC#N + hydrogen atom, [H]	369
C-O	[CH2]C#CC + N#CCOC([O])=O	325
C-O	CC#CCOC([O])=O + [CH2]C#N	320

## CC(C)CC(N)(O)C(=O)O

bond	radicals formed	bond dissociation enthalpy (kJ/mol)
C-O	CC(C)CC(N)(O)[C]=O + hydroxyl radical, [OH]	462
O-H	CC(C)CC(N)([O])C(=O)O + hydrogen atom, [H]	449
N-H	CC(C)CC([NH])(O)C(=O)O + hydrogen atom, [H]	432
C-H	[CH2]C(C)CC(N)(O)C(=O)O + hydrogen atom, [H]	425
C-H	CC(C)[CH]C(N)(O)C(=O)O + hydrogen atom, [H]	410
C-H	C[C](C)CC(N)(O)C(=O)O + hydrogen atom, [H]	397
C-C	isopropyl radical, C[CH]C + [CH2]C(N)(O)C(=O)O	366
C-C	CC(C)C[C](N)O + O=[C]O	363
C-C	methyl radical, [CH3] + C[CH]CC(N)(O)C(=O)O	361
C-O	CC(C)C[C](N)C(=O)O + hydroxyl radical, [OH]	331
C-N	CC(C)C[C](O)C(=O)O + amino radical, [NH2]	309
C-C	[CH2]C(C)C + N[C](O)C(=O)O	290